Enthalpies of homolysis (calculated, gas phase, 298.15 K, some bonds left out, machine-learned potential, ±1.9 kJ/mol)

N#CCOCC(=O)O

bond,radicals formed,enthalpy of homolysis (kJ/mol)
C-O,[CH2]C#N + [O]CC(=O)O,319.5
C-O,N#CC[O] + [CH2]C(=O)O,342.8
C-H,N#C[CH]OCC(=O)O + [H],370.0
C-C,[CH2]OCC#N + O=[C]O,371.3
C-H,N#CCO[CH]C(=O)O + [H],378.1
C-O,N#CCOC[C]=O + [OH],456.6
O-H,N#CCOCC([O])=O + [H],468.6
C-C,[C]#N + [CH2]OCC(=O)O,481.2

Oc1ccc(O)o1

bond,radicals formed,enthalpy of homolysis (kJ/mol)
O-H,[O]c1ccc(O)o1 + [H],250.5
C-H,Oc1[c]cc(O)o1 + [H],506.0